Conformers of C[C@H](c1cncc2occc12)[C@@H]1NCC[C@H]2SCC[C@H]2S1, computed (gas phase, atoms numbered as in the SMILES, hydrogens last, from a machine-learned potential, ±0.1 kcal/mol)

| conformer | shape | ΔE (kcal/mol) |
| --- | --- | --- |
| 1 | C1-C2-C3-C4 -36°; C1-C2-C12-N13 -168° | 0.00 |
| 2 | C1-C2-C3-C4 -37°; C1-C2-C12-N13 -169° | 0.02 |
| 3 | C1-C2-C3-C4 141°; C1-C2-C12-N13 -168° | 0.38 |
| 4 | C1-C2-C3-C4 -39°; C1-C2-C12-N13 -164° | 1.13 |
| 5 | C1-C2-C3-C4 -67°; C1-C2-C12-N13 -55° | 1.76 |